**Conformers (computed, isolated molecules, atoms numbered as in the SMILES, hydrogens last, ±0.4 kJ/mol)**

O=[N+]([O-])CCOc1ccc2cccnc2c1

conformer	shape	ΔE (kJ/mol)
1	O1-N2-C4-C5 -136°; N2-C4-C5-O6 67°; C4-C5-O6-C7 -180°; C5-O6-C7-C8 179°	0.00
2	O1-N2-C4-C5 124°; N2-C4-C5-O6 -63°; C4-C5-O6-C7 -76°; C5-O6-C7-C8 175°	4.21
3	O1-N2-C4-C5 89°; N2-C4-C5-O6 -180°; C4-C5-O6-C7 -179°; C5-O6-C7-C8 180°	6.04
4	O1-N2-C4-C5 -73°; N2-C4-C5-O6 176°; C4-C5-O6-C7 -79°; C5-O6-C7-C8 177°	8.31

FC(F)(F)c1cncc(C2CC2)c1

conformer	shape	ΔE (kJ/mol)
1	F1-C2-C5-C6 34°; C8-C9-C10-C11 144°	0.00
2	F1-C2-C5-C6 -85°; C8-C9-C10-C11 -35°	1.80
3	F1-C2-C5-C6 154°; C8-C9-C10-C11 -128°	4.69

CC(=O)NCC(=S)c1ccccc1

conformer	shape	ΔE (kJ/mol)
1	C1-C2-N4-C5 179°; C2-N4-C5-C6 -121°; N4-C5-C6-S7 -118°; C5-C6-C8-C9 18°	0.00
2	C1-C2-N4-C5 -176°; C2-N4-C5-C6 -123°; N4-C5-C6-S7 -119°; C5-C6-C8-C9 18°	0.21
3	C1-C2-N4-C5 173°; C2-N4-C5-C6 -93°; N4-C5-C6-S7 -53°; C5-C6-C8-C9 147°	2.42
4	C1-C2-N4-C5 -175°; C2-N4-C5-C6 101°; N4-C5-C6-S7 65°; C5-C6-C8-C9 -154°	2.49

CS(=O)(=O)CO[C@H]1CNCC[C@@H]1CO

conformer	shape	ΔE (kJ/mol)
1	C1-S2-C5-O6 62°; S2-C5-O6-C7 95°; C5-O6-C7-C8 83°; C11-C12-C13-O14 -60°; C12-C13-O14-H31 -85°; O6 on C7 equatorial; C13 on C12 equatorial; hydrogen bond O14-H···O3 1.95 Å	0.00
2	C1-S2-C5-O6 -59°; S2-C5-O6-C7 -84°; C5-O6-C7-C8 130°; C11-C12-C13-O14 -70°; C12-C13-O14-H31 69°; O6 on C7 equatorial; C13 on C12 equatorial	11.96
3	C1-S2-C5-O6 -87°; S2-C5-O6-C7 85°; C5-O6-C7-C8 85°; C11-C12-C13-O14 -69°; C12-C13-O14-H31 -115°; O6 on C7 equatorial; C13 on C12 equatorial; hydrogen bond O14-H···O4 1.99 Å	12.78
4	C1-S2-C5-O6 63°; S2-C5-O6-C7 89°; C5-O6-C7-C8 82°; C11-C12-C13-O14 59°; C12-C13-O14-H31 70°; O6 on C7 equatorial; C13 on C12 equatorial	17.82
5	C1-S2-C5-O6 62°; S2-C5-O6-C7 91°; C5-O6-C7-C8 87°; C11-C12-C13-O14 -60°; C12-C13-O14-H31 -91°; hydrogen bond O14-H···O4 2.02 Å	28.61

CC(=O)N[C@H](CS)OC(C)=O

conformer	shape	ΔE (kJ/mol)
1	C1-C2-N4-C5 -171°; C2-N4-C5-C6 -161°; N4-C5-C6-S7 -54°; C5-C6-S7-H19 -61°; N4-C5-O8-C9 -154°	0.00
2	C1-C2-N4-C5 169°; C2-N4-C5-C6 40°; N4-C5-C6-S7 58°; C5-C6-S7-H19 -80°; N4-C5-O8-C9 -68°	4.58
3	C1-C2-N4-C5 -172°; C2-N4-C5-C6 -158°; N4-C5-C6-S7 -60°; C5-C6-S7-H19 139°; N4-C5-O8-C9 -157°	7.30
4	C1-C2-N4-C5 -171°; C2-N4-C5-C6 -156°; N4-C5-C6-S7 70°; C5-C6-S7-H19 -59°; N4-C5-O8-C9 -156°	10.16
5	C1-C2-N4-C5 15°; C2-N4-C5-C6 -150°; N4-C5-C6-S7 71°; C5-C6-S7-H19 -64°; N4-C5-O8-C9 58°	13.59

C=C[C@H](F)OC/C=C\c1ccco1

conformer	shape	ΔE (kJ/mol)
1	C1-C2-C3-F4 -112°; C2-C3-O5-C6 -173°; C3-O5-C6-C7 175°; O5-C6-C7-C8 179°; C7-C8-C9-C10 -179°	0.00
2	C1-C2-C3-F4 -113°; C2-C3-O5-C6 -170°; C3-O5-C6-C7 78°; O5-C6-C7-C8 -111°; C7-C8-C9-C10 -178°	0.46
3	C1-C2-C3-F4 -115°; C2-C3-O5-C6 -171°; C3-O5-C6-C7 171°; O5-C6-C7-C8 -154°; C7-C8-C9-C10 171°	1.20
4	C1-C2-C3-F4 132°; C2-C3-O5-C6 -168°; C3-O5-C6-C7 78°; O5-C6-C7-C8 -113°; C7-C8-C9-C10 -179°	1.73
5	C1-C2-C3-F4 -6°; C2-C3-O5-C6 -168°; C3-O5-C6-C7 78°; O5-C6-C7-C8 -112°; C7-C8-C9-C10 -178°	1.95